## Electron affinities of radicals, computed (gas phase, 298.15 K, machine-learned potential, ±0.02 eV)

radical	anion	electron affinity (eV)
CCCNC(=O)[CH]F	CCCNC(=O)[CH-]F	1.421
O=C1[CH]C(O)CN1C1CC1	O=C1[CH-]C(O)CN1C1CC1	2.091
CO[CH]C(=O)CC(O)S	CO[CH-]C(=O)CC(O)S	2.126
[O]C1CC(=O)N(C2CC2)C1	O=C1CC([O-])CN1C1CC1	2.431
CC(C)c1ccc2cccc([S])c2c1	CC(C)c1ccc2cccc([S-])c2c1	2.444
O=N[C](CCCl)C(=O)O	O=N[C-](CCCl)C(=O)O	2.489
[CH2]C(=O)C1CCCC(C(=O)O)N1	[CH2-]C(=O)C1CCCC(C(=O)O)N1	2.528
COCC(=O)[CH]C(O)S	COCC(=O)[CH-]C(O)S	2.529
CC(=O)[CH]C(O)c1ccc(C(F)(F)F)cc1	CC(=O)[CH-]C(O)c1ccc(C(F)(F)F)cc1	2.648
[CH2]C(=O)CC(O)c1ccc(C(F)(F)F)cc1	[CH2-]C(=O)CC(O)c1ccc(C(F)(F)F)cc1	2.679
[O]c1cc(C2CC2)ccn1	[O-]c1cc(C2CC2)ccn1	2.689
COCC(=O)CC(O)[S]	COCC(=O)CC(O)[S-]	2.757
CCC[N]C(=O)CF	CCC[N-]C(=O)CF	2.945
CC(=O)CC([O])c1ccc(C(F)(F)F)cc1	CC(=O)CC([O-])c1ccc(C(F)(F)F)cc1	3.026
CCc1ccc2c(c1)[N]C=C2C(F)(F)F	CCc1ccc2c(C(F)(F)F)c[n-]c2c1	3.056
CSC[N]C(=O)OCCl	CSC[N-]C(=O)OCCl	3.338
[O]C(=O)C(CCCl)N=O	O=NC(CCCl)C(=O)[O-]	4.263